**Bond dissociation enthalpies, computed (gas phase, 298.15 K, some bonds left out, machine-learned potential, ±0.5 kcal/mol)**

CC(=O)C(O)C(=O)OCS:

| bond | radicals formed | bond dissociation enthalpy (kcal/mol) |
| --- | --- | --- |
| C-C | acetyl radical (C[C]=O) + O=C([CH]O)OCS | 67.0 |
| C-C | CC(=O)[CH]O + O=[C]OCS | 72.5 |
| C-S | [CH2]OC(=O)C(O)C(C)=O + sulfanyl radical ([SH]) | 75.1 |
| C-H | CC(=O)[C](O)C(=O)OCS + hydrogen atom ([H]) | 77.7 |
| C-O | CC(=O)C(O)C([O])=O + [CH2]S | 84.3 |
| C-C | methyl radical ([CH3]) + O=[C]C(O)C(=O)OCS | 87.5 |
| C-O | CC(=O)[CH]C(=O)OCS + hydroxyl radical ([OH]) | 87.6 |
| S-H | CC(=O)C(O)C(=O)OC[S] + hydrogen atom ([H]) | 87.8 |
| C-H | [CH2]C(=O)C(O)C(=O)OCS + hydrogen atom ([H]) | 96.2 |
| C-O | CC(=O)C(O)[C]=O + [O]CS | 98.6 |
| C-H | CC(=O)C(O)C(=O)O[CH]S + hydrogen atom ([H]) | 98.9 |
| O-H | CC(=O)C([O])C(=O)OCS + hydrogen atom ([H]) | 109.0 |

OOCc1cccs1:

| bond | radicals formed | bond dissociation enthalpy (kcal/mol) |
| --- | --- | --- |
| O-O | hydroxyl radical ([OH]) + [O]Cc1cccs1 | 45.8 |
| C-O | [O]O + [CH2]c1cccs1 | 55.1 |
| O-H | [O]OCc1cccs1 + hydrogen atom ([H]) | 86.7 |
| C-H | OOCc1c[c]cs1 + hydrogen atom ([H]) | 115.6 |
| C-H | OOCc1[c]ccs1 + hydrogen atom ([H]) | 115.8 |
| C-H | OOCc1cc[c]s1 + hydrogen atom ([H]) | 117.5 |